Calculated electron affinities of radicals (isolated molecules, 298.15 K, ±0.02 eV):

{"radical": "[O]B(O)c1cnsn1", "anion": "[O-]B(O)c1cnsn1", "electron_affinity_ev": 3.713}
{"radical": "COc1ccc2c(c1)[N]C(C#N)=N2", "anion": "COc1ccc2nc(C#N)[n-]c2c1", "electron_affinity_ev": 3.581}
{"radical": "[NH]C(=O)C1COC(S)C1", "anion": "[NH-]C(=O)C1COC(S)C1", "electron_affinity_ev": 3.194}
{"radical": "NC(=O)[C]1COC(S)C1", "anion": "NC(=O)[C-]1COC(S)C1", "electron_affinity_ev": 1.821}
{"radical": "NC(=O)C1COC([S])C1", "anion": "NC(=O)C1COC([S-])C1", "electron_affinity_ev": 2.807}